Relaxed molecules, calculated positions (Å). Atoms in the order of the SMILES, hydrogens last

# CC(=O)N/C=C(\O)CC(F)(F)F

Double bonds: C2=O3, C5=C6

C5=C6 Z: N4 and O7 on the same side

atom	x (Å)	y (Å)	z (Å)
C1	-2.764	2.380	-0.303
C2	-1.471	1.703	0.059
O3	-0.473	2.360	0.345
N4	-1.490	0.351	0.054
C5	-0.451	-0.540	0.411
C6	0.871	-0.354	0.270
O7	1.482	0.736	-0.220
C8	1.823	-1.441	0.665
C9	2.363	-2.219	-0.512
F10	3.200	-3.178	-0.087
F11	3.035	-1.459	-1.373
F12	1.384	-2.828	-1.193
H13	-3.070	3.001	0.536
H14	-2.587	3.035	-1.152
H15	-3.563	1.684	-0.545
H16	-2.371	-0.078	-0.171
H17	-0.803	-1.478	0.810
H18	0.871	1.498	-0.096
H19	1.340	-2.165	1.317
H20	2.676	-1.011	1.187

# C=CC/C(C=O)=N\O

Double bonds: C1=C2, C4=N7, C5=O6

C4=N7 E: C5 and O8 on opposite sides

atom	x (Å)	y (Å)	z (Å)
C1	1.964	1.088	-0.914
C2	1.263	0.613	0.113
C3	-0.224	0.791	0.252
C4	-0.931	-0.522	0.115
C5	-1.556	-0.911	-1.171
O6	-1.560	-0.191	-2.143
N7	-1.056	-1.423	1.021
O8	-0.452	-1.043	2.209
H9	1.483	1.639	-1.711
H10	3.030	0.933	-0.983
H11	1.755	0.050	0.897
H12	-0.464	1.213	1.228
H13	-0.591	1.453	-0.529
H14	-2.019	-1.908	-1.174
H15	-0.641	-1.785	2.789

# C[S@@](=O)CC=[N+]=[N-]

Double bonds: S2=O3, C5=N6, N6=N7

atom	x (Å)	y (Å)	z (Å)
C1	1.100	1.174	-0.383
S2	1.405	-0.588	-0.200
O3	2.444	-0.726	0.846
C4	-0.186	-0.986	0.609
C5	-1.350	-0.879	-0.307
N6	-2.024	0.231	-0.360
N7	-2.599	1.213	-0.379
H8	0.927	1.600	0.604
H9	2.003	1.597	-0.816
H10	0.256	1.348	-1.047
H11	-0.056	-2.009	0.954
H12	-0.265	-0.335	1.480
H13	-1.653	-1.643	-1.002